# Geometry (computed, gas phase, Å, at the energy minimum)

25
C9H14O2
H -0.4697 -0.4377 1.3830
C 0.4732 -0.4233 -1.2483
H -1.0745 -2.6072 -1.6244
H -1.9304 -1.3610 1.0438
H 0.4516 -0.0200 -2.2598
C 0.7151 2.4902 2.6232
H -1.7621 1.0750 -1.7943
C -0.9142 -1.1631 0.7009
C 1.5859 1.9463 1.9942
H 3.1049 1.9683 0.5515
C -0.9444 -0.6313 -0.7296
H 1.0368 -1.3542 -1.2337
H -2.7338 0.5385 -0.4209
H 3.3863 0.8580 1.9009
C -1.7132 0.6863 -0.7757
O 1.1734 0.5599 -0.4636
O 2.4062 -1.0344 0.5576
H -2.6337 -1.8347 -1.3329
H -1.2363 1.4362 -0.1456
C 2.6296 1.2637 1.2348
H -1.6287 -1.3018 -2.6810
H -0.3418 -2.0884 0.7660
C 2.0707 0.1116 0.4212
H -0.0448 2.9779 3.1814
C -1.6061 -1.6549 -1.6487

Structure: C#CCC(=O)OCC(C)(C)C